# Geometry, calculated (isolated molecules, Å, at the energy minimum)

35
C14H19NS
C -1.458 -3.112 0.407
H -0.257 -3.329 -1.343
C -0.212 -1.240 -0.842
C 2.507 2.351 -0.916
H 0.667 -2.955 0.095
C -0.255 -2.712 -0.442
N 3.640 2.099 -0.258
C 0.104 2.079 -1.547
H -2.253 0.769 -0.890
C -1.850 1.365 -0.069
H -0.653 3.154 0.161
H -1.356 -4.170 0.665
H -0.775 1.028 1.756
H 0.417 -0.976 1.177
H -1.163 -0.962 -1.301
H -2.392 -2.848 2.322
C -1.658 -2.331 1.703
C 0.100 -0.324 0.361
H 2.541 3.184 -1.610
H -2.719 1.764 0.462
H -0.246 1.275 -2.200
C 2.477 0.305 0.820
H -0.745 -2.272 2.296
H 0.557 -1.105 -1.605
S -2.418 -0.697 1.519
C 1.299 0.570 0.126
H -2.370 -3.016 -0.186
H 4.525 0.879 1.141
C -1.115 0.440 0.901
H -1.730 3.145 -1.223
C 3.608 1.082 0.603
H 0.397 2.904 -2.197
H 2.517 -0.510 1.532
C 1.315 1.640 -0.776
C -1.046 2.525 -0.642
SMILES: c1cc2c(cn1)CCC[C@H]1SCCCC[C@@H]21

42
C16H20N6
H -3.171 -1.558 -0.182
H 0.709 -1.811 2.602
C -1.391 -2.307 0.842
C 1.188 2.015 -2.416
N 0.990 2.356 -3.682
H 0.641 -0.010 -2.708
N -0.407 1.181 3.169
C 0.016 -0.987 2.513
H -3.507 -2.434 1.317
H 0.712 3.985 -4.926
C -0.572 -2.143 -0.461
C -1.938 0.032 1.714
H 1.969 0.990 1.272
N 0.858 -2.206 -0.225
C -2.862 -2.398 0.439
C 1.155 0.267 -0.604
C 0.875 3.668 -3.906
C 1.261 3.007 -1.423
C -1.130 -1.090 1.710
N 1.140 4.294 -1.734
H -1.234 -4.452 0.918
C 1.565 -1.151 -0.301
H 0.072 -3.643 1.763
H -3.024 -3.308 -0.138
C -1.532 1.135 2.463
N 0.941 4.640 -3.004
H -2.127 2.038 2.494
H 0.105 0.417 -0.343
H -2.859 0.081 1.152
H 2.345 0.246 -2.405
H 2.634 -1.283 -0.122
H 0.506 2.770 0.544
H -1.545 -3.705 2.490
C 1.992 1.253 0.214
H 3.033 1.192 -0.116
H 2.130 3.409 0.467
H -0.899 -1.227 -0.965
C -0.993 -3.601 1.555
N 0.369 0.096 3.201
H -0.822 -2.984 -1.111
C 1.342 0.557 -2.095
C 1.464 2.669 0.027
SMILES: CC(C)(C/N=C\[C@H]1CCc2nncnc2C1)c1ccnnc1